Relaxed molecules, calculated positions (Å). Atoms in no particular order

Positions:
C1 3.802 -1.148 3.412
S2 -0.912 1.194 0.403
H3 4.694 -0.708 2.985
H4 -3.032 -0.509 -0.909
H5 3.848 -1.457 4.447
C6 -1.489 0.990 -1.329
C7 0.366 -0.003 0.437
H8 1.815 -1.743 3.145
H9 -2.144 -2.266 -2.357
H10 0.146 -0.946 -0.054
H11 -4.198 2.972 -2.287
C12 -3.621 2.080 -2.096
H13 2.279 -1.745 0.640
C14 -1.652 -1.307 -2.278
H15 -1.944 3.134 -1.414
H16 -0.598 1.055 -1.958
C17 1.514 0.183 1.093
H18 -4.084 1.129 -2.316
H19 1.706 1.135 1.577
C20 2.557 -0.885 1.253
H21 3.521 -0.518 0.896
C22 2.696 -1.305 2.688
C23 -2.137 -0.342 -1.497
H24 -0.754 -1.155 -2.862
C25 -2.380 2.163 -1.618

Bonds of each atom but hydrogen, with their lengths:
C1: H3 1.082, H5 1.081, C22 1.331
S2: C6 1.837, C7 1.751
C6: S2 1.837, H16 1.093, C23 1.491, C25 1.501
C7: S2 1.751, H10 1.086, C17 1.335
C12: H11 1.079, H18 1.080, C25 1.332
C14: H9 1.081, C23 1.333, H24 1.082
C17: C7 1.335, H19 1.085, C20 1.501
C20: H13 1.092, C17 1.501, H21 1.092, C22 1.502
C22: C1 1.331, H8 1.085, C20 1.502
C23: H4 1.084, C6 1.491, C14 1.333
C25: C6 1.501, C12 1.332, H15 1.084

Double bonds: C1=C22, C7=C17, C12=C25, C14=C23

C17=C7 E: C20 and S2 on opposite sides

SMILES: C=CC/C=C/SC(C=C)C=C

Atoms in the order of the SMILES: C1, C22, C20, C17, C7, S2, C6, C25, C12, C23, C14

---

Positions:
C1 2.640 -0.260 -0.091
H2 1.712 2.295 2.517
C3 2.326 1.529 2.047
H4 2.238 0.604 2.617
C5 0.050 0.742 0.619
P6 1.793 1.317 0.301
C7 -1.903 -0.702 -0.097
H8 2.395 -1.051 0.620
H9 -0.848 1.222 -1.636
H10 -1.908 -1.213 0.868
B11 -2.545 -1.641 -1.196
H12 -3.849 -3.016 -1.561
H13 3.361 1.866 2.074
H14 -1.507 -0.920 -2.635
O15 -0.804 1.892 0.642
H16 0.179 -1.099 -0.467
O17 -0.416 0.364 -1.716
O18 -3.512 -2.523 -0.809
H19 3.715 -0.084 -0.056
H20 -0.291 2.650 0.342
H21 2.382 -0.580 -1.098
H22 -0.008 0.266 1.603
H23 -2.536 0.182 0.031
C24 -0.486 -0.237 -0.417
O25 -2.178 -1.602 -2.505

Bonds of each atom but hydrogen, with their lengths:
C1: P6 1.832, H8 1.091, H19 1.090, H21 1.088
C3: H2 1.088, H4 1.090, P6 1.838, H13 1.089
C5: P6 1.863, O15 1.433, H22 1.095, C24 1.523
P6: C1 1.832, C3 1.838, C5 1.863
C7: H10 1.092, B11 1.582, H23 1.095, C24 1.525
B11: C7 1.582, O18 1.365, O25 1.360
O15: C5 1.433, H20 0.963
O17: H9 0.964, C24 1.433
O18: B11 1.365, H12 0.960
C24: C5 1.523, C7 1.525, H16 1.090, O17 1.433
O25: B11 1.360, H14 0.966

C5 [C@@H]: H22, O15, C24 clockwise seen from P6
C24 [C@H]: H16, O17, C7 anticlockwise seen from C5

SMILES: CP(C)[C@@H](O)[C@H](O)CB(O)O

Atoms in the order of the SMILES: C1, P6, C3, C5, O15, C24, O17, C7, B11, O18, O25

---

Positions:
C1 -1.181 -1.370 -0.067
F2 -2.692 -3.107 -0.256
H3 1.632 -0.218 -0.686
H4 1.464 2.016 1.436
F5 -0.978 -3.126 -1.557
F6 -2.564 -1.709 -1.887
C7 0.671 1.777 -0.602
C8 1.794 0.801 -0.368
H9 -0.222 1.393 -1.074
C10 -0.640 -0.582 0.664
C11 0.978 1.302 0.786
H12 2.807 1.158 -0.462
H13 0.924 2.795 -0.854
H14 -0.738 0.976 2.034
H15 0.570 -0.163 2.301
C16 0.028 0.386 1.529
C17 -1.852 -2.326 -0.940

Bonds of each atom but hydrogen, with their lengths:
C1: C10 1.203, C17 1.458
F2: C17 1.335
F5: C17 1.336
F6: C17 1.336
C7: C8 1.506, H9 1.081, C11 1.499, H13 1.079
C8: H3 1.080, C7 1.506, C11 1.500, H12 1.078
C10: C1 1.203, C16 1.460
C11: H4 1.081, C7 1.499, C8 1.500, C16 1.514
C16: C10 1.460, C11 1.514, H14 1.091, H15 1.091
C17: C1 1.458, F2 1.335, F5 1.336, F6 1.336

Triple bond: C1#C10

SMILES: FC(F)(F)C#CCC1CC1

Atoms in the order of the SMILES: F5, C17, F2, F6, C1, C10, C16, C11, C7, C8

---

Positions:
H1 -2.345 1.096 -0.182
H2 -1.625 -1.783 -0.511
C3 1.381 1.657 -0.614
H4 1.401 1.658 -1.708
H5 -1.033 0.616 -2.172
C6 -0.804 -1.182 -0.106
N7 2.806 -0.392 0.220
H8 -0.637 -2.353 1.721
H9 0.101 -0.762 1.823
Si10 -1.074 0.558 -0.691
C11 -0.747 -1.313 1.418
O12 0.074 1.608 -0.117
H13 -1.652 -0.923 1.884
H14 0.110 -1.580 -0.553
H15 1.850 2.575 -0.266
C16 2.194 0.518 -0.146

Bonds of each atom but hydrogen, with their lengths:
C3: H4 1.094, O12 1.399, H15 1.088, C16 1.476
C6: H2 1.095, Si10 1.855, C11 1.531, H14 1.093
N7: C16 1.156
Si10: H1 1.471, H5 1.483, C6 1.855, O12 1.658
C11: C6 1.531, H8 1.089, H9 1.089, H13 1.090
O12: C3 1.399, Si10 1.658
C16: C3 1.476, N7 1.156

Triple bond: N7#C16

SMILES: CC[SiH2]OCC#N

Atoms in the order of the SMILES: C11, C6, Si10, O12, C3, C16, N7

---

Positions:
C1 -1.684 0.243 -0.942
N2 3.882 -1.387 1.342
O3 1.439 2.784 -3.789
C4 0.553 0.140 1.844
C5 -0.288 -0.973 1.861
H6 -2.046 0.151 2.362
H7 -2.226 -1.584 2.575
H8 -0.322 -3.116 1.726
C9 -1.684 2.346 -2.166
N10 0.295 3.040 -3.445
C11 -0.391 2.070 -2.579
C12 0.279 0.915 -2.210
Si13 -2.528 -0.957 0.215
H14 -3.333 1.627 -1.020
C15 2.507 -1.253 1.556
C16 -0.376 0.006 -1.390
H17 4.430 -0.622 1.700
H18 1.286 0.745 -2.558
H19 4.261 -2.272 1.639
H20 0.145 -0.893 -1.090
C21 1.675 -2.373 1.573
H22 2.554 0.891 1.681
C23 0.301 -2.230 1.721
H24 2.106 -3.360 1.466
C25 -1.783 -0.818 1.934
C26 -2.322 1.423 -1.347
H27 -2.165 3.257 -2.482
C28 1.927 0.008 1.695
O29 -0.320 4.047 -3.767
H30 -2.321 -2.334 -0.280
H31 0.126 1.130 1.941
H32 -3.974 -0.645 0.230

Bonds of each atom but hydrogen, with their lengths:
C1: Si13 1.868, C16 1.403, C26 1.401
N2: C15 1.398, H17 1.007, H19 1.008
O3: N10 1.222
C4: C5 1.395, C28 1.388, H31 1.083
C5: C4 1.395, C23 1.395, C25 1.505
C9: C11 1.385, C26 1.389, H27 1.078
N10: O3 1.222, C11 1.470, O29 1.223
C11: C9 1.385, N10 1.470, C12 1.385
C12: C11 1.385, C16 1.388, H18 1.079
Si13: C1 1.868, C25 1.879, H30 1.478, H32 1.479
C15: N2 1.398, C21 1.395, C28 1.395
C16: C1 1.403, C12 1.388, H20 1.081
C21: C15 1.395, C23 1.389, H24 1.082
C23: C5 1.395, H8 1.083, C21 1.389
C25: C5 1.505, H6 1.091, H7 1.093, Si13 1.879
C26: C1 1.401, C9 1.389, H14 1.082
C28: C4 1.388, C15 1.395, H22 1.083
O29: N10 1.223

Double bond: N10=O29
Aromatic bonds: C1:C16, C1:C26, C4:C5, C4:C28, C5:C23, C9:C11, C9:C26, C11:C12, C12:C16, C15:C21, C15:C28, C21:C23

SMILES: Nc1ccc(C[SiH2]c2ccc([N+](=O)[O-])cc2)cc1

Atoms in the order of the SMILES: N2, C15, C28, C4, C5, C25, Si13, C1, C26, C9, C11, N10, O29, O3, C12, C16, C23, C21

---

Positions:
C1 -1.579 0.702 -2.319
H2 -1.792 2.368 -3.592
H3 1.195 1.001 -1.153
F4 2.867 -0.278 3.310
C5 0.894 -0.251 1.987
H6 -1.577 -1.399 -1.952
H7 -0.449 1.177 -4.031
H8 -2.388 1.010 -1.666
H9 -0.102 -0.781 -2.684
C10 -1.257 1.456 -3.367
C11 -0.158 -1.128 1.760
H12 2.209 1.189 1.088
C13 1.381 0.512 0.923
H14 -1.550 -1.920 0.330
C15 -0.251 -0.474 -0.568
C16 -0.871 -0.566 -1.940
H17 1.077 -0.840 4.039
C18 -0.730 -1.233 0.494
H19 -0.535 -1.736 2.572
C20 1.488 -0.101 3.352
H21 1.312 0.897 3.753
C22 0.816 0.399 -0.336

Bonds of each atom but hydrogen, with their lengths:
C1: H8 1.084, C10 1.331, C16 1.501
F4: C20 1.391
C5: C11 1.388, C13 1.397, C20 1.496
C10: C1 1.331, H2 1.081, H7 1.082
C11: C5 1.388, C18 1.393, H19 1.082
C13: C5 1.397, H12 1.082, C22 1.385
C15: C16 1.508, C18 1.390, C22 1.398
C16: C1 1.501, H6 1.092, H9 1.091, C15 1.508
C18: C11 1.393, H14 1.082, C15 1.390
C20: F4 1.391, C5 1.496, H17 1.090, H21 1.090
C22: H3 1.083, C13 1.385, C15 1.398

Double bond: C1=C10
Aromatic bonds: C5:C11, C5:C13, C11:C18, C13:C22, C15:C18, C15:C22

SMILES: C=CCc1ccc(CF)cc1

Atoms in the order of the SMILES: C10, C1, C16, C15, C18, C11, C5, C20, F4, C13, C22